# Computed bond dissociation enthalpy by substituent (isolated molecules, 298.15 K, ±0.03 eV)

| substituent | molecule | product | bond dissociation enthalpy (eV) |
| --- | --- | --- | --- |
| vinyl | C=CCNS(=O)(=O)c1cccc(C(C)(C)C)c1 | C=CCNS(=O)(=O)c1cc[c]c(C(C)(C)C)c1 + [H] | 4.844 |
| carbamoyl | CC(C)(C)c1cccc(S(=O)(=O)NCC(N)=O)c1 | CC(C)(C)c1[c]ccc(S(=O)(=O)NCC(N)=O)c1 + [H] | 4.833 |
| mercapto | CC(C)(C)c1cccc(S(=O)(=O)NCS)c1 | CC(C)(C)c1[c]ccc(S(=O)(=O)NCS)c1 + [H] | 4.846 |
| ethynyl | C#CCNS(=O)(=O)c1cccc(C(C)(C)C)c1 | C#CCNS(=O)(=O)c1cc[c]c(C(C)(C)C)c1 + [H] | 4.841 |
| hydroxymethyl | CC(C)(C)c1cccc(S(=O)(=O)NCCO)c1 | CC(C)(C)c1[c]ccc(S(=O)(=O)NCCO)c1 + [H] | 4.847 |
| ethyl | CCCNS(=O)(=O)c1cccc(C(C)(C)C)c1 | CCCNS(=O)(=O)c1cc[c]c(C(C)(C)C)c1 + [H] | 4.844 |
| methoxy | COCNS(=O)(=O)c1cccc(C(C)(C)C)c1 | COCNS(=O)(=O)c1cc[c]c(C(C)(C)C)c1 + [H] | 4.845 |
| dimethylamino | CN(C)CNS(=O)(=O)c1cccc(C(C)(C)C)c1 | CN(C)CNS(=O)(=O)c1cc[c]c(C(C)(C)C)c1 + [H] | 4.844 |
| H | CNS(=O)(=O)c1cccc(C(C)(C)C)c1 | CNS(=O)(=O)c1cc[c]c(C(C)(C)C)c1 + [H] | 4.844 |
| fluoro | CC(C)(C)c1cccc(S(=O)(=O)NCF)c1 | CC(C)(C)c1[c]ccc(S(=O)(=O)NCF)c1 + [H] | 4.844 |
| bromo | CC(C)(C)c1cccc(S(=O)(=O)NCBr)c1 | CC(C)(C)c1[c]ccc(S(=O)(=O)NCBr)c1 + [H] | 4.846 |
| methyl | CCNS(=O)(=O)c1cccc(C(C)(C)C)c1 | CCNS(=O)(=O)c1cc[c]c(C(C)(C)C)c1 + [H] | 4.843 |